## Geometry, computed (gas phase, Å, at the energy minimum)

34
C13H18O2S
H -1.087 -2.129 -1.044
C 2.423 -0.592 -1.837
H 0.798 2.075 1.878
C -0.495 -0.554 0.257
H -0.549 -0.682 -1.881
C -2.714 0.812 -1.810
H -1.324 1.174 1.270
O 3.584 1.146 1.625
H -3.764 1.026 -2.029
C 1.759 -0.766 -0.846
H 3.676 -1.791 0.937
O -0.807 1.769 -0.612
H -2.289 2.869 -1.420
C 0.838 1.349 1.070
C -0.543 0.976 0.529
C 1.483 0.033 1.480
H 3.191 -1.812 2.629
H -2.999 -1.284 -2.027
C 0.995 -0.949 0.390
H 1.069 -0.321 2.432
C 3.696 -1.220 1.866
S -3.559 -0.900 0.249
C -1.138 -1.038 -1.034
H 3.002 -0.432 -2.713
H 1.415 1.790 0.257
H 4.727 -1.037 2.153
C 2.987 0.093 1.652
H -2.762 1.956 0.019
C -2.185 1.912 -0.910
H -4.759 -0.685 -0.303
H 1.090 -1.990 0.704
H -2.172 0.851 -2.759
H -0.998 -1.037 1.099
C -2.588 -0.611 -1.275
SMILES: C#C[C@@H]1[C@@H]2C[C@@H](S)CCO[C@@H]2C[C@@H]1C(C)=O

33
C13H18OS
H -1.406 -1.608 -0.694
H -0.470 1.341 0.986
H 0.872 -1.019 3.248
C -0.676 -1.194 1.749
C 0.406 0.840 0.564
C 2.583 1.605 1.896
C -0.156 -0.690 3.090
H -0.766 -1.086 3.902
C -0.751 0.333 -1.420
H -1.880 2.615 -2.894
C -0.737 -2.718 1.768
H 3.452 1.909 2.426
C 1.779 0.787 -1.536
H -1.618 0.756 -0.896
H 2.601 1.430 -1.180
H -0.430 2.533 -3.901
C 0.430 1.155 -0.938
C 1.591 1.263 1.302
C -0.485 -1.040 -0.817
O 1.976 -0.091 -2.342
H -1.881 0.280 -3.280
H 0.193 -1.615 -1.442
C 0.167 -0.713 0.565
H -0.168 0.397 3.159
H 1.146 -1.195 0.630
H 0.261 -3.128 1.935
H -0.126 0.202 -3.474
H -1.116 -3.130 0.834
H -1.692 -0.805 1.603
S 0.097 2.829 -1.548
C -0.885 2.183 -2.978
C -0.930 0.644 -2.892
H -1.381 -3.068 2.575
SMILES: C#C[C@@H]1[C@@H](C(C)C)C[C@@H]2CCS[C@]21C=O

33
C13H18OS
C 0.567 1.106 0.408
H -1.987 1.128 -0.840
C -0.125 -1.049 1.050
C 1.044 -0.083 1.224
H 1.932 -3.457 -2.238
C 0.556 -2.019 -1.152
H 0.843 0.383 -1.607
H 2.370 0.432 2.869
H -1.614 3.130 -2.287
C -1.555 0.475 -2.835
C 1.423 -0.077 2.690
H 0.665 0.413 3.301
H -0.729 0.491 -3.549
H -0.236 1.636 0.929
H -0.529 3.154 -0.900
H 0.076 2.669 -2.486
C -1.143 1.157 -1.535
H 1.329 -1.758 4.104
H 1.876 -0.546 0.679
S 0.342 -2.510 2.021
H -1.844 -0.564 -2.684
H 1.352 1.826 0.188
H -1.351 -1.292 -0.706
C -0.312 -1.065 -0.474
C -0.781 2.613 -1.811
H -2.400 0.993 -3.288
C 0.028 0.426 -0.880
C 1.543 -1.565 3.057
H -1.296 -0.274 2.774
C 1.294 -2.775 -1.733
C -1.401 -0.553 1.713
H 2.538 -1.940 2.827
O -2.478 -0.504 1.171
SMILES: C#C[C@@H]1[C@@H](C(C)C)C[C@H]2CCS[C@@]21C=O

33
C13H18OS
H -0.418 -0.371 -3.499
C -0.264 -2.722 -0.575
H -2.260 -0.272 0.236
H -2.200 2.634 1.233
H -1.116 -3.384 -0.409
C 0.510 -0.554 -1.510
H 1.235 -4.052 -1.448
C 2.464 -0.803 1.476
C -1.702 2.013 1.981
S 1.685 -1.803 -2.129
H 3.064 -1.271 2.217
H 0.591 3.426 2.303
C 0.570 2.864 1.370
C -0.378 0.851 0.198
H 0.144 0.964 2.258
C -0.716 -1.308 -0.930
H -0.824 1.510 -0.556
C -1.187 -0.452 0.261
H 0.181 3.521 0.590
H 1.529 1.227 -0.819
H -0.961 -0.969 1.197
H -2.328 1.140 2.164
C 1.805 -0.273 0.616
C 0.119 0.234 -2.746
C 0.979 0.391 -0.389
H -1.487 -1.372 -1.704
H 0.009 -3.480 -2.593
H -1.650 2.585 2.907
C 0.603 -3.210 -1.721
H 0.330 -2.688 0.339
C -0.305 1.624 1.510
H 1.597 2.606 1.114
O 0.377 1.395 -2.940
SMILES: C#C[C@@H]1[C@H](C(C)C)C[C@@H]2CCS[C@@]21C=O